Isomers (computed, gas phase, 298.15 K)

C19H31N2O2P (±1 kcal/mol):

isomer: enthalpy above the lowest of these (kcal/mol)
CP(C)[C@@]12CCCC[C@@H]1O[C@@H](CC[C@H](CO)c1cnccn1)CC2: 0.0
Cc1ccc(/C=N/[C@@]2(CCO)CCCCO[C@@H]2[P@@](C)CCN)cc1: 16.0

C11H15NO3 (±0.2 kcal/mol):

CO/C(COc1ccccc1)=N/CCO: 0.0
CO/C(COc1ccccc1)=N\CCO: 3.2

C12H11F3O2 (±0.3 kcal/mol):

Cc1ccc([C@@H]2C(=O)OC[C@@H]2C(F)(F)F)cc1: 2.3
Cc1ccc([C@@H]2C(=O)OC[C@H]2C(F)(F)F)cc1: 0.0

C8H16O2Si (±0.2 kcal/mol):

C[Si](C)(C)[C@@H](C=O)/C=C/CO: 0.0
C[Si](C)(C)[C@@H](C=O)/C=C\CO: 1.1

C4H8O2SSi (±0.4 kcal/mol):

CS(=O)(=O)C=C=C[SiH3]: 37.5
O=C(/C=C\[SiH3])OCS: 2.2
C[S@@](=O)CC([SiH3])=C=O: 23.3
O=C([SiH3])CCC(=O)S: 0.0

C4H6ClNO2 (±0.4 kcal/mol):

O=C1C[C@@H](Cl)CN1O: 40.4
NCOC(=O)/C=C/Cl: 20.8
CC(=O)NCC(=O)Cl: 0.0
O=C(O)C[C@@H]1C[N@@]1Cl: 48.7
C/N=C(\Cl)CC(=O)O: 8.7
O=C(O)/C=N/CCCl: 15.9
COC(=O)[C@@H]1N[C@H]1Cl: 35.7
O=[N+]([O-])C/C=C/CCl: 88.3
C=C(C)N(Cl)C(=O)O: 38.4
O=[N+]([O-])[C@@H]1CC[C@H]1Cl: 88.9
CC(=O)O/N=C/CCl: 47.5
NC(=O)/C=C(\O)CCl: 0.9

C4H10OSi (±0.3 kcal/mol):

C=CC[C@@H](O)[SiH3]: 23.8
OC/C=C/C[SiH3]: 20.0
CCC(=O)C[SiH3]: 0.0
C/C([SiH3])=C/CO: 21.2
CO/C=C/C[SiH3]: 26.9
CC[C@@H]1O[C@H]1[SiH3]: 31.3

C8H15NO (±0.2 kcal/mol):

OCC[C@@]12CCCN[C@@H]1C2: 0.0
OCC[C@@]12CCCN[C@H]1C2: 34.6